Relaxed molecules: calculated positions (Å); atoms in the order of the SMILES, hydrogens last

atom  x (Å)  y (Å)  z (Å)
C1    -3.50  -0.43  -2.96
O2    -2.11  -0.28  -3.16
C3    -1.40  0.25   -2.13
C4    -0.03  0.40   -2.36
C5    0.79   0.93   -1.38
C6    0.26   1.33   -0.15
C7    1.14   1.95   0.90
O8    2.43   1.36   0.97
C9    2.51   0.14   1.55
C10   1.53   -0.62  2.04
B11   1.87   -1.99  2.68
O12   3.18   -2.38  2.78
O13   0.93   -2.85  3.16
C14   -1.10  1.18   0.06
C15   -1.94  0.65   -0.92
H16   -3.90  -0.84  -3.88
H17   -3.98  0.53   -2.76
H18   -3.71  -1.11  -2.14
H19   0.37   0.08   -3.32
H20   1.85   1.04   -1.56
H21   1.34   3.00   0.66
H22   0.65   1.91   1.87
H23   3.54   -0.18  1.58
H24   0.50   -0.29  1.96
H25   3.25   -3.24  3.17
H26   0.03   -2.53  3.05
H27   -1.53  1.47   1.01
H28   -2.99  0.54   -0.71

Bonds of each atom but hydrogen, with their lengths:
C1: O2 1.41, H16 1.08, H17 1.09, H18 1.09
O2: C1 1.41, C3 1.36
C3: O2 1.36, C4 1.40, C15 1.38
C4: C3 1.40, C5 1.38, H19 1.09
C5: C4 1.38, C6 1.40, H20 1.08
C6: C5 1.40, C7 1.50, C14 1.38
C7: C6 1.50, O8 1.42, H21 1.10, H22 1.09
O8: C7 1.42, C9 1.35
C9: O8 1.35, C10 1.33, H23 1.08
C10: C9 1.33, B11 1.55, H24 1.08
B11: C10 1.55, O12 1.37, O13 1.36
O12: B11 1.37, H25 0.95
O13: B11 1.36, H26 0.96
C14: C6 1.38, C15 1.40, H27 1.08
C15: C3 1.38, C14 1.40, H28 1.08

Double bond: C9=C10
Aromatic bonds: C3:C4, C3:C15, C4:C5, C5:C6, C6:C14, C14:C15

C9=C10 E: O8 and B11 on opposite sides

SMILES: COc1ccc(CO/C=C/B(O)O)cc1

atom  x (Å)  y (Å)  z (Å)
C1    -0.31  -0.54  -2.73
C2    0.22   -0.69  -1.33
C3    1.42   -0.20  -0.98
C4    2.05   -0.20  0.36
C5    2.49   1.16   0.96
C6    3.74   0.45   1.54
C7    3.53   -0.65  0.49
C8    -0.72  -1.37  -0.37
C9    -1.86  -0.47  0.06
C10   -1.59  0.78   0.63
C11   -2.62  1.60   1.05
C12   -3.95  1.19   0.91
C13   -4.23  -0.04  0.34
C14   -3.19  -0.86  -0.08
H15   -0.49  -1.52  -3.17
H16   0.39   0.00   -3.36
H17   -1.26  -0.01  -2.73
H18   2.00   0.29   -1.76
H19   1.45   -0.74  1.09
H20   2.77   1.85   0.17
H21   1.81   1.66   1.65
H22   4.68   0.99   1.54
H23   3.54   0.08   2.55
H24   3.72   -1.69  0.77
H25   4.07   -0.43  -0.43
H26   -0.19  -1.71  0.51
H27   -1.14  -2.25  -0.85
H28   -0.56  1.11   0.73
H29   -2.40  2.56   1.49
H30   -4.75  1.84   1.24
H31   -5.25  -0.37  0.22
H32   -3.41  -1.83  -0.52

Bonds of each atom but hydrogen, with their lengths:
C1: C2 1.50, H15 1.09, H16 1.09, H17 1.09
C2: C1 1.50, C3 1.34, C8 1.51
C3: C2 1.34, C4 1.48, H18 1.09
C4: C3 1.48, C5 1.55, C7 1.55, H19 1.09
C5: C4 1.55, C6 1.55, H20 1.09, H21 1.09
C6: C5 1.55, C7 1.54, H22 1.08, H23 1.09
C7: C4 1.55, C6 1.54, H24 1.09, H25 1.09
C8: C2 1.51, C9 1.51, H26 1.08, H27 1.09
C9: C8 1.51, C10 1.40, C14 1.39
C10: C9 1.40, C11 1.38, H28 1.09
C11: C10 1.38, C12 1.40, H29 1.08
C12: C11 1.40, C13 1.38, H30 1.08
C13: C12 1.38, C14 1.39, H31 1.08
C14: C9 1.39, C13 1.39, H32 1.09

Double bond: C2=C3
Aromatic bonds: C9:C10, C9:C14, C10:C11, C11:C12, C12:C13, C13:C14

C2=C3 Z: C8 and C4 on the same side

SMILES: C/C(=C/C1CCC1)Cc1ccccc1

atom  x (Å)  y (Å)  z (Å)
C1    0.63   -2.45  -0.53
C2    1.15   -1.45  -0.12
C3    1.72   -0.20  0.39
C4    0.64   0.83   0.73
C5    -0.09  1.28   -0.50
F6    0.72   2.04   -1.26
N7    -1.24  1.07   -0.94
C8    -2.18  0.24   -0.22
H9    0.20   -3.34  -0.91
H10   2.41   0.21   -0.35
H11   2.31   -0.41  1.29
H12   1.11   1.71   1.16
H13   -0.05  0.42   1.45
H14   -2.48  -0.57  -0.88
H15   -3.06  0.83   0.00
H16   -1.79  -0.20  0.70

Bonds of each atom but hydrogen, with their lengths:
C1: C2 1.20, H9 1.06
C2: C1 1.20, C3 1.47
C3: C2 1.47, C4 1.53, H10 1.09, H11 1.10
C4: C3 1.53, C5 1.50, H12 1.09, H13 1.08
C5: C4 1.50, F6 1.35, N7 1.25
F6: C5 1.35
N7: C5 1.25, C8 1.45
C8: N7 1.45, H14 1.09, H15 1.08, H16 1.09

Double bond: C5=N7
Triple bond: C1#C2

C5=N7 E: F6 and C8 on opposite sides

SMILES: C#CCC/C(F)=N\C

atom  x (Å)  y (Å)  z (Å)
C1    -2.10  -1.98  -0.27
C2    -1.55  -0.77  -0.28
C3    -0.10  -0.59  0.04
O4    0.01   0.30   1.14
C5    1.25   0.60   1.55
C6    2.41   0.17   1.04
C7    3.66   0.64   1.66
N8    4.80   0.17   1.09
O9    3.69   1.42   2.60
C10   -2.27  0.48   -0.64
C11   -3.53  0.46   -1.45
C12   -2.25  0.95   -2.07
H13   -3.14  -2.13  -0.51
H14   -1.52  -2.85  -0.01
H15   0.43   -0.16  -0.81
H16   0.37   -1.55  0.30
H17   1.26   1.28   2.39
H18   2.46   -0.51  0.20
H19   4.78   -0.58  0.42
H20   5.67   0.38   1.55
H21   -2.19  1.27   0.10
H22   -3.91  -0.50  -1.78
H23   -4.29  1.19   -1.21
H24   -1.78  0.30   -2.79
H25   -2.14  2.00   -2.26

Bonds of each atom but hydrogen, with their lengths:
C1: C2 1.33, H13 1.08, H14 1.08
C2: C1 1.33, C3 1.50, C10 1.49
C3: C2 1.50, O4 1.42, H15 1.09, H16 1.10
O4: C3 1.42, C5 1.34
C5: O4 1.34, C6 1.34, H17 1.08
C6: C5 1.34, C7 1.47, H18 1.08
C7: C6 1.47, N8 1.36, O9 1.22
N8: C7 1.36, H19 1.01, H20 1.01
O9: C7 1.22
C10: C2 1.49, C11 1.50, C12 1.51, H21 1.09
C11: C10 1.50, C12 1.50, H22 1.08, H23 1.08
C12: C10 1.51, C11 1.50, H24 1.08, H25 1.07

Double bonds: C1=C2, C5=C6, C7=O9

C5=C6 E: O4 and C7 on opposite sides

SMILES: C=C(CO/C=C/C(N)=O)C1CC1

atom  x (Å)  y (Å)  z (Å)
F1    1.44   -1.37  2.10
C2    1.82   -0.80  0.88
C3    0.75   0.10   0.40
C4    0.90   1.38   0.05
C5    -0.39  1.99   -0.42
C6    -1.30  0.76   -0.63
C7    -0.68  -0.35  0.24
C8    -0.83  -1.74  -0.35
F9    -0.18  -1.81  -1.57
H10   2.75   -0.27  1.04
H11   1.98   -1.63  0.19
H12   1.82   1.94   0.13
H13   -0.79  2.67   0.34
H14   -0.27  2.58   -1.34
H15   -2.34  0.96   -0.39
H16   -1.25  0.45   -1.67
H17   -1.16  -0.39  1.22
H18   -1.88  -1.98  -0.52
H19   -0.39  -2.49  0.30

Bonds of each atom but hydrogen, with their lengths:
F1: C2 1.40
C2: F1 1.40, C3 1.48, H10 1.08, H11 1.09
C3: C2 1.48, C4 1.34, C7 1.51
C4: C3 1.34, C5 1.50, H12 1.08
C5: C4 1.50, C6 1.54, H13 1.10, H14 1.10
C6: C5 1.54, C7 1.54, H15 1.09, H16 1.09
C7: C3 1.51, C6 1.54, C8 1.52, H17 1.09
C8: C7 1.52, F9 1.38, H18 1.09, H19 1.09
F9: C8 1.38

Double bond: C3=C4

SMILES: FCC1=CCC[C@H]1CF

atom  x (Å)  y (Å)  z (Å)
C1    -0.16  -0.15  3.70
C2    0.97   -0.30  3.02
C3    1.11   -0.23  1.53
C4    -0.18  0.05   0.78
P5    0.06   0.16   -0.99
O6    1.10   1.09   -1.43
O7    0.27   -1.36  -1.37
C8    0.65   -1.67  -2.71
O9    -1.37  0.46   -1.62
C10   -1.71  1.82   -1.91
H11   -0.17  -0.22  4.78
H12   -1.11  0.03   3.22
H13   1.89   -0.48  3.56
H14   1.53   -1.18  1.17
H15   1.85   0.53   1.27
H16   -0.94  -0.71  0.97
H17   -0.60  1.01   1.09
H18   0.90   -2.73  -2.72
H19   -0.18  -1.49  -3.39
H20   1.51   -1.08  -3.01
H21   -1.95  2.36   -0.99
H22   -0.89  2.31   -2.42
H23   -2.59  1.78   -2.55

Bonds of each atom but hydrogen, with their lengths:
C1: C2 1.33, H11 1.08, H12 1.08
C2: C1 1.33, C3 1.50, H13 1.08
C3: C2 1.50, C4 1.52, H14 1.10, H15 1.09
C4: C3 1.52, P5 1.79, H16 1.09, H17 1.09
P5: C4 1.79, O6 1.46, O7 1.58, O9 1.59
O6: P5 1.46
O7: P5 1.58, C8 1.43
C8: O7 1.43, H18 1.09, H19 1.09, H20 1.09
O9: P5 1.59, C10 1.43
C10: O9 1.43, H21 1.09, H22 1.08, H23 1.09

Double bonds: C1=C2, P5=O6

SMILES: C=CCCP(=O)(OC)OC

atom  x (Å)  y (Å)  z (Å)
C1    1.71   0.79   -2.04
C2    1.00   1.05   -0.95
C3    0.80   0.09   0.18
C4    -0.65  -0.39  0.30
N5    -1.53  0.74   0.57
C6    -0.75  -1.35  1.46
F7    -2.06  -1.83  1.55
H8    2.21   -0.16  -2.16
H9    1.82   1.51   -2.83
H10   0.52   2.02   -0.85
H11   1.45   -0.78  0.03
H12   1.08   0.57   1.12
H13   -0.91  -0.93  -0.61
H14   -1.59  1.34   -0.24
H15   -2.47  0.39   0.74
H16   -0.10  -2.21  1.32
H17   -0.52  -0.85  2.40

Bonds of each atom but hydrogen, with their lengths:
C1: C2 1.33, H8 1.08, H9 1.07
C2: C1 1.33, C3 1.50, H10 1.09
C3: C2 1.50, C4 1.53, H11 1.10, H12 1.09
C4: C3 1.53, N5 1.46, C6 1.51, H13 1.09
N5: C4 1.46, H14 1.01, H15 1.02
C6: C4 1.51, F7 1.40, H16 1.09, H17 1.09
F7: C6 1.40

Double bond: C1=C2

C4 [C@H]: H13, N5, C6 anticlockwise seen from C3

SMILES: C=CC[C@H](N)CF

atom  x (Å)  y (Å)  z (Å)
C1    -1.54  -1.39  2.25
N2    -0.91  -1.37  0.95
C3    -0.13  -2.54  0.60
C4    -0.47  -0.14  0.46
C5    -0.96  1.06   1.00
C6    -0.55  2.28   0.47
C7    0.35   2.34   -0.58
C8    0.85   1.16   -1.11
C9    1.87   1.19   -2.23
O10   1.61   0.23   -3.24
C11   0.45   -0.07  -0.59
H12   -1.80  -2.42  2.49
H13   -2.45  -0.81  2.25
H14   -0.88  -1.01  3.04
H15   -0.60  -3.41  1.06
H16   0.91   -2.47  0.95
H17   -0.13  -2.70  -0.47
H18   -1.66  1.06   1.82
H19   -0.95  3.19   0.90
H20   0.65   3.30   -0.99
H21   2.86   0.95   -1.84
H22   1.91   2.20   -2.65
H23   0.71   0.34   -3.52
H24   0.87   -0.96  -1.02

Bonds of each atom but hydrogen, with their lengths:
C1: N2 1.44, H12 1.09, H13 1.08, H14 1.10
N2: C1 1.44, C3 1.45, C4 1.40
C3: N2 1.45, H15 1.09, H16 1.10, H17 1.08
C4: N2 1.40, C5 1.40, C11 1.40
C5: C4 1.40, C6 1.39, H18 1.08
C6: C5 1.39, C7 1.38, H19 1.08
C7: C6 1.38, C8 1.39, H20 1.09
C8: C7 1.39, C9 1.52, C11 1.39
C9: C8 1.52, O10 1.42, H21 1.09, H22 1.09
O10: C9 1.42, H23 0.95
C11: C4 1.40, C8 1.39, H24 1.07

Aromatic bonds: C4:C5, C4:C11, C5:C6, C6:C7, C7:C8, C8:C11

SMILES: CN(C)c1cccc(CO)c1